Bond dissociation enthalpy by substituent (computed, gas phase, 298.15 K, from a machine-learned potential, ±0.5 kcal/mol)

substituent: molecule, product, bond dissociation enthalpy (kcal/mol)
acetyl: CC(=O)CNC(=O)C(N)OC(C)=O, CC(=O)C[NH] + CC(=O)OC(N)[C]=O, 99.1
nitro: CC(=O)OC(N)C(=O)NC[N+](=O)[O-], CC(=O)OC(N)[C]=O + [NH]C[N+](=O)[O-], 99.5
phenyl: CC(=O)OC(N)C(=O)NCc1ccccc1, CC(=O)OC(N)[C]=O + [NH]Cc1ccccc1, 101.0
ethyl: CCCNC(=O)C(N)OC(C)=O, CCC[NH] + CC(=O)OC(N)[C]=O, 101.0
cyano: CC(=O)OC(N)C(=O)NCC#N, CC(=O)OC(N)[C]=O + N#CC[NH], 101.1
hydroxymethyl: CC(=O)OC(N)C(=O)NCCO, CC(=O)OC(N)[C]=O + [NH]CCO, 101.4
H: CNC(=O)C(N)OC(C)=O, C[NH] + CC(=O)OC(N)[C]=O, 101.5
dimethylamino: CC(=O)OC(N)C(=O)NCN(C)C, CC(=O)OC(N)[C]=O + CN(C)C[NH], 101.6

phenyl: COCC(O)(O)Cc1ccccc1, COCC([O])(O)Cc1ccccc1 + [H], 106.1
H: COCC(C)(O)O, COCC(C)([O])O + [H], 106.2
2-furyl: COCC(O)(O)Cc1ccco1, COCC([O])(O)Cc1ccco1 + [H], 106.4
cyanomethyl: COCC(O)(O)CCC#N, COCC([O])(O)CCC#N + [H], 107.3
carbamoyl: COCC(O)(O)CC(N)=O, COCC([O])(O)CC(N)=O + [H], 107.5
hydroxymethyl: COCC(O)(O)CCO, COCC([O])(O)CCO + [H], 108.6

amino: NCCC(Cl)CN, N[CH]CC(Cl)CN + [H], 93.1
carbamoyl: NCC(Cl)CCC(N)=O, NCC(Cl)C[CH]C(N)=O + [H], 95.9
hydroxymethyl: NCC(Cl)CCCO, NCC(Cl)C[CH]CO + [H], 97.1
ethyl: CCCCC(Cl)CN, CC[CH]CC(Cl)CN + [H], 99.2
allyl: C=CCCCC(Cl)CN, C=CC[CH]CC(Cl)CN + [H], 99.3
cyanomethyl: N#CCCCC(Cl)CN, N#CC[CH]CC(Cl)CN + [H], 100.0
H: CCC(Cl)CN, [CH2]CC(Cl)CN + [H], 101.8